## Conformers (computed, isolated molecules, atoms numbered as in the SMILES, hydrogens last, from a machine-learned potential, ±0.4 kJ/mol)

### N[C@@H]1C[C@H](Br)CCC1=O

conformer: shape, relative energy (kJ/mol)
1: H10-N1-C2-C3 176°, 0.0
2: H10-N1-C2-C3 -179°, 11.5
3: H10-N1-C2-C3 168°, 15.9
4: H10-N1-C2-C3 -156°, 18.1
5: H10-N1-C2-C3 34°, 18.9

### N[C@@H]1C[C@@H](C(F)(F)F)CCC1=O

1: H13-N1-C2-C3 -57°; C3-C4-C5-F6 -59°, 0.0
2: H13-N1-C2-C3 -175°; C3-C4-C5-F6 -178°, 6.3
3: H13-N1-C2-C3 173°; C3-C4-C5-F6 -62°, 8.8
4: H13-N1-C2-C3 43°; C3-C4-C5-F6 62°, 12.6
5: H13-N1-C2-C3 66°; C3-C4-C5-F6 68°, 16.9

### N[C@@H]1C[C@H](C(F)(F)F)CCC1=O

1: H13-N1-C2-C3 61°; C3-C4-C5-F6 178°, 0.0
2: H13-N1-C2-C3 -87°; C3-C4-C5-F6 173°, 13.0
3: H13-N1-C2-C3 168°; C3-C4-C5-F6 -68°, 13.8
4: H13-N1-C2-C3 -169°; C3-C4-C5-F6 -179°, 23.1

### N[C@@H]1C[C@@H](C=O)CCC1=O

1: H11-N1-C2-C3 67°; C3-C4-C5-O6 131°, 0.0
2: H11-N1-C2-C3 144°; C3-C4-C5-O6 -4°, 2.1
3: H11-N1-C2-C3 -56°; C3-C4-C5-O6 -1°, 7.5
4: H11-N1-C2-C3 -175°; C3-C4-C5-O6 122°, 12.4
5: H11-N1-C2-C3 172°; C3-C4-C5-O6 123°, 15.5

### N[C@@H]1C[C@H](C=O)CCC1=O

1: H11-N1-C2-C3 64°; C3-C4-C5-O6 -125°, 0.0
2: H11-N1-C2-C3 -97°; C3-C4-C5-O6 -123°, 1.3
3: H11-N1-C2-C3 -179°; C3-C4-C5-O6 126°, 2.7
4: H11-N1-C2-C3 177°; C3-C4-C5-O6 -144°, 5.5
5: H11-N1-C2-C3 -166°; C3-C4-C5-O6 -126°, 9.0

### N[C@@H]1C[C@H](Cl)CCC1=O

1: H10-N1-C2-C3 61°, 0.0
2: H10-N1-C2-C3 59°, 10.3
3: H10-N1-C2-C3 168°, 15.5
4: H10-N1-C2-C3 -34°, 17.3
5: H10-N1-C2-C3 -87°, 17.7